Computed reaction enthalpies from bond strengths (gas phase, 298.15 K, bond dissociation enthalpies in kcal/mol, ±0.7 kcal/mol)

CC(=O)Nc1ccc(OC(C)=O)c(C(C)(C)C)c1 + S (hydrogen sulfide) -> CC(=O)S + CC(=O)Oc1ccc(N)cc1C(C)(C)C
Broken: C-N in CC(=O)Nc1ccc(OC(C)=O)c(C(C)(C)C)c1 82.4, S-H in S (hydrogen sulfide) 90.9
Formed: C-S in CC(=O)S 74.1, N-H in CC(=O)Oc1ccc(N)cc1C(C)(C)C 89.8
ΔH = 173.3 - 163.9 = 9.4 kcal/mol